Distorted molecules, calculated forces (eV/Å, ±0.009) and positions (Å). Atoms in the order of the SMILES, hydrogens last

CC#Cc1cc(Oc2ccccc2)[nH]n1

Energy above the relaxed shape: 6.635 eV

C1: force (1.870, -15.256, -6.167); at (0.887, 1.898, 5.427)
C2: force (0.793, 2.115, 0.889); at (0.652, 1.644, 3.892)
C3: force (0.038, 0.411, 3.425); at (0.539, 1.772, 2.681)
C4: force (0.750, -1.777, 2.028); at (0.260, 1.875, 1.328)
C5: force (1.032, 6.619, -6.689); at (-0.172, 0.726, 0.697)
C6: force (-5.261, -13.534, 1.265); at (-0.077, 1.354, -0.767)
O7: force (0.840, -1.033, 2.088); at (-0.468, 0.883, -2.041)
C8: force (3.978, 2.219, 2.330); at (-0.560, -0.579, -2.134)
C9: force (1.676, 4.953, 0.555); at (0.505, -1.476, -1.684)
C10: force (3.192, -0.654, 3.136); at (0.494, -2.768, -2.097)
C11: force (2.792, -8.800, 0.276); at (-0.587, -3.183, -2.821)
C12: force (-4.659, 3.641, -1.524); at (-1.545, -2.415, -3.191)
C13: force (-1.016, -4.037, -2.101); at (-1.576, -1.020, -2.802)
N14: force (4.479, 14.090, -4.551); at (0.399, 2.408, -0.584)
N15: force (-0.633, -1.282, 0.764); at (0.664, 2.935, 0.608)
H16: force (-2.972, 0.795, -0.087); at (2.029, 1.496, 5.605)
H17: force (-1.448, 10.575, 3.565); at (0.827, 2.738, 5.735)
H18: force (1.862, 2.131, 0.735); at (0.096, 1.066, 5.735)
H19: force (-1.246, -4.254, 1.444); at (-0.438, -0.212, 0.781)
H20: force (-2.346, -2.306, -1.071); at (1.424, -0.838, -1.175)
H21: force (-2.071, 1.373, -1.634); at (1.339, -3.462, -1.618)
H22: force (-0.490, 4.233, -0.054); at (-0.554, -4.502, -2.975)
H23: force (0.523, -0.159, 0.440); at (-2.393, -2.730, -3.815)
H24: force (-1.696, 1.654, -0.636); at (-2.309, -0.451, -3.229)
H25: force (0.012, -1.714, 1.574); at (0.478, 3.130, -1.384)

Bond to hydrogen, length, relaxed length, force on H away from its neighbour:
C1–H16 1.224 1.089 -3.047
C1–H17 0.897 1.088 11.228
C1–H18 1.189 1.088 -2.540
C5–H19 0.979 1.073 4.540
C9–H20 1.229 1.080 -3.395
C10–H21 1.194 1.080 -2.920
C11–H22 1.328 1.081 -4.209
C12–H23 1.099 1.080 -0.608
C13–H24 1.021 1.080 2.404
N14–H25 1.081 1.003 -2.310

C=C/C=C(\F)C(=O)CF

Energy above the relaxed shape: 3.493 eV

C1: force (1.238, -0.575, -10.716); at (-1.011, -1.268, -2.847)
C2: force (-1.971, 0.743, 13.111); at (-0.975, -0.954, -1.674)
C3: force (-0.271, -5.637, -18.810); at (0.020, -0.137, -0.829)
C4: force (-2.902, 1.780, 16.445); at (-0.076, 0.234, 0.257)
F5: force (1.190, 1.499, -1.481); at (-1.034, -0.384, 1.171)
C6: force (0.385, 1.554, 4.266); at (0.985, 0.858, 0.986)
O7: force (2.071, 0.726, -2.314); at (1.941, 1.374, 0.528)
C8: force (-4.923, -2.334, 1.960); at (0.838, 1.056, 2.498)
F9: force (2.272, 1.925, -0.317); at (1.705, 1.767, 3.182)
H10: force (0.973, 0.364, 0.748); at (-1.839, -1.806, -3.366)
H11: force (-1.425, -1.124, 0.897); at (-0.200, -0.796, -3.538)
H12: force (1.905, 1.207, -1.905); at (-1.819, -1.414, -0.926)
H13: force (0.254, 0.267, 0.384); at (0.832, 0.214, -1.456)
H14: force (-0.264, 0.178, -1.808); at (0.755, 0.155, 3.193)
H15: force (1.469, -0.574, -0.460); at (-0.211, 1.540, 2.649)

Bond to hydrogen, length, relaxed length, force on H away from its neighbour:
C1–H10 1.116 1.078 -1.246
C1–H11 1.165 1.081 -1.979
C2–H12 1.218 1.082 -2.946
C3–H13 1.084 1.082 0.055
C8–H14 1.141 1.091 -1.223
C8–H15 1.165 1.091 -1.621

C=CCC=C=Cc1ccco1

Energy above the relaxed shape: 3.982 eV

C1: force (-0.018, 0.002, -0.002); at (-2.411, -0.794, -3.404)
C2: force (-0.003, -0.016, 0.008); at (-1.583, -0.784, -2.361)
C3: force (-0.004, -0.022, -0.009); at (-1.966, -1.216, -0.975)
C4: force (-0.015, 0.023, -0.012); at (-1.829, -0.074, 0.002)
C5: force (0.065, 0.007, 0.056); at (-0.939, -0.036, 0.957)
C6: force (-0.028, -0.054, 0.151); at (-0.029, -0.015, 1.905)
C7: force (-2.615, -1.497, 2.001); at (1.315, 0.499, 1.738)
C8: force (-1.424, -1.125, 2.096); at (2.363, 0.596, 2.603)
C9: force (6.387, -2.100, 14.146); at (3.439, 1.185, 1.867)
C10: force (2.584, 7.864, -23.042); at (2.832, 1.275, 0.887)
O11: force (-3.362, -1.623, 1.556); at (1.669, 0.989, 0.518)
H12: force (0.008, 0.004, -0.007); at (-2.089, -0.467, -4.382)
H13: force (0.001, -0.002, 0.006); at (-3.434, -1.132, -3.305)
H14: force (0.008, 0.005, -0.005); at (-0.564, -0.434, -2.484)
H15: force (-0.005, 0.013, -0.005); at (-1.326, -2.036, -0.648)
H16: force (0.006, 0.005, -0.001); at (-2.997, -1.575, -0.979)
H17: force (0.001, -0.010, -0.007); at (-2.489, 0.776, -0.137)
H18: force (-0.034, -0.016, 0.005); at (-0.268, -0.399, 2.889)
H19: force (-0.185, -0.080, 0.063); at (2.363, 0.283, 3.632)
H20: force (-0.147, 0.066, -0.386); at (4.427, 1.416, 2.220)
H21: force (-1.220, -1.445, 3.390); at (3.388, 1.817, -0.275)

Bond to hydrogen, length, relaxed length, force on H away from its neighbour:
C1–H12 1.080 1.080 0.010
C1–H13 1.082 1.082 0.000
C2–H14 1.084 1.084 0.010
C3–H15 1.090 1.090 -0.014
C3–H16 1.092 1.092 -0.007
C4–H17 1.085 1.085 -0.008
C6–H18 1.083 1.083 0.018
C8–H19 1.076 1.076 0.084
C9–H20 1.074 1.074 -0.248
C10–H21 1.398 1.074 -3.864

CCC(=O)SCB(O)O

Energy above the relaxed shape: 3.959 eV

C1: force (2.250, -2.929, -7.749); at (-2.694, 1.552, -0.141)
C2: force (1.901, 4.066, -5.552); at (-2.081, -0.030, -0.390)
C3: force (-3.750, 6.569, 3.971); at (-0.691, -0.285, 0.185)
O4: force (0.852, -2.917, -2.386); at (-0.468, 0.525, 1.176)
S5: force (-0.802, -2.435, -3.081); at (0.206, -1.458, -0.440)
C6: force (0.876, -1.786, 1.024); at (1.602, -1.340, 0.490)
B7: force (2.801, 3.307, 1.594); at (2.496, -0.214, 0.062)
O8: force (-1.361, -4.735, -1.417); at (3.799, -0.301, -0.440)
O9: force (9.693, -1.342, -6.552); at (2.223, 1.023, 0.583)
H10: force (-0.239, -0.591, 2.810); at (-2.107, 2.180, -0.953)
H11: force (0.156, 1.518, 3.913); at (-2.717, 1.636, 0.845)
H12: force (-0.612, -0.616, 0.806); at (-3.629, 1.626, -0.694)
H13: force (-3.089, -3.123, 1.873); at (-2.710, -0.682, -0.007)
H14: force (0.030, 0.520, 3.371); at (-2.084, -0.246, -1.641)
H15: force (0.254, 0.125, 0.471); at (1.285, -1.269, 1.518)
H16: force (0.559, -0.818, 0.253); at (2.060, -2.289, 0.320)
H17: force (0.093, 4.128, 1.042); at (3.883, -1.342, -0.745)
H18: force (-9.611, 1.058, 5.609); at (1.523, 1.118, 1.013)

Bond to hydrogen, length, relaxed length, force on H away from its neighbour:
C1–H10 1.182 1.089 -2.362
C1–H11 0.990 1.087 4.023
C1–H12 1.089 1.087 0.074
C2–H13 0.984 1.092 4.775
C2–H14 1.270 1.091 -3.410
C6–H15 1.078 1.090 0.383
C6–H16 1.067 1.090 0.927
O8–H17 1.088 0.955 -4.235
O9–H18 0.827 0.964 11.173